# Heats of reaction, computed (isolated molecules, 298.15 K, from a machine-learned potential, ±3 kJ/mol)

reaction,type,heat of reaction (kJ/mol),ΔG (kJ/mol),log10 K
ONC1CCCC(Cl)C1 + water (O) = ONC1CCCC(O)C1 + hydrogen chloride (Cl),exchange of chlorine for hydroxyl,19,24,-4.3